Geometry, computed (gas phase, Å, at the energy minimum)

29
C9H17NOS
H -0.7552 -1.7172 -2.2391
H 0.1695 2.5832 -0.8384
H -1.4683 -2.8293 -0.3522
H -2.3974 -1.1863 -2.4774
H 4.1929 0.7177 1.3004
S 3.4465 0.8200 2.4075
C -1.1331 0.2809 -1.5631
H -3.0606 -2.1398 -0.5239
C 1.6480 1.9225 0.5968
H -1.9166 0.8312 -1.0387
H 2.4602 1.9209 -0.1344
H 1.9729 -1.2688 1.4081
H 1.0077 0.3506 -1.5430
C 1.8585 0.7556 1.5452
C 0.4757 -0.6995 0.1799
H 1.7011 2.8565 1.1547
H -2.2857 -1.6285 1.6421
N 1.7597 -0.4917 0.7954
H 1.1221 0.8095 2.3557
C 0.1962 0.4290 -0.8127
O -0.5013 -0.8166 1.2139
C -2.0013 -1.8841 -0.4643
C -1.5712 -1.1666 -1.7667
H 0.5342 -1.6500 -0.3568
C -1.8416 -1.0760 0.8147
C 0.3064 1.7785 -0.1135
H -2.3844 -0.1307 0.7286
H -1.0318 0.7657 -2.5355
H -0.5034 1.8634 0.6168
SMILES: S[C@H]1CC[C@@H]2CCCCO[C@@H]2N1